Computed positions (nm), relaxed molecules. Atoms in no particular order

atom x y z
H1 0.1235 -0.0129 0.1367
C2 -0.0516 0.0187 0.2555
C3 0.0312 -0.0641 0.1633
O4 0.1431 -0.1003 -0.0761
H5 0.0801 0.1951 -0.3622
C6 0.0776 0.0929 -0.3247
H7 -0.0263 -0.2536 0.2490
F8 0.1439 -0.1854 0.3319
C9 0.0226 -0.1005 -0.0711
C10 -0.1074 0.1683 -0.1289
C11 0.0646 -0.2010 0.2198
H12 0.1489 0.0824 -0.2430
H13 0.1198 -0.2593 0.1464
H14 -0.1953 0.1434 -0.0697
H15 0.0893 0.1722 0.2839
H16 -0.1668 -0.1454 -0.1579
P17 -0.0944 0.0556 -0.2733
H18 -0.0264 -0.1757 -0.2626
H19 -0.1193 0.2699 -0.1665
H20 -0.0697 0.1903 0.3763
C21 -0.0692 -0.1085 -0.1883
H22 -0.1497 -0.0202 0.2801
H23 0.1067 0.0267 -0.4061
O24 -0.0471 -0.0866 0.0441
C25 -0.0087 0.1332 0.3078
H26 -0.0195 0.1651 -0.0644

Bonds of each atom but hydrogen, with their lengths:
C2: C3 0.1490, H22 0.1084, C25 0.1330
C3: H1 0.1088, C2 0.1490, C11 0.1518, O24 0.1444
O4: C9 0.1206
C6: H5 0.1089, H12 0.1089, P17 0.1834, H23 0.1089
F8: C11 0.1382
C9: O4 0.1206, C21 0.1491, O24 0.1354
C10: H14 0.1089, P17 0.1836, H19 0.1090, H26 0.1091
C11: C3 0.1518, H7 0.1090, F8 0.1382, H13 0.1088
P17: C6 0.1834, C10 0.1836, C21 0.1865
C21: C9 0.1491, H16 0.1087, P17 0.1865, H18 0.1089
O24: C3 0.1444, C9 0.1354
C25: C2 0.1330, H15 0.1081, H20 0.1080

Double bonds: C2=C25, O4=C9

SMILES: C=C[C@@H](CF)OC(=O)CP(C)C

Atoms in the order of the SMILES: C25, C2, C3, C11, F8, O24, C9, O4, C21, P17, C10, C6


atom x y z
C1 0.1051 0.1507 -0.0124
H2 0.0425 0.3478 -0.0727
C3 0.0747 0.0357 0.0615
H4 0.2704 -0.0479 0.0772
O5 -0.1794 0.3655 0.0456
H6 -0.2145 -0.1938 -0.2460
H7 0.1435 -0.1493 0.1434
H8 0.4417 -0.3296 -0.0658
H9 0.4340 -0.1587 -0.0233
H10 0.3544 -0.2786 0.0792
C11 0.0402 -0.1586 -0.1508
H12 -0.3487 0.4596 0.0976
H13 0.1980 0.1553 -0.0680
H14 0.0204 -0.0571 -0.1860
H15 -0.2949 -0.2291 -0.0904
C16 0.1645 -0.1646 -0.0669
C17 -0.0826 -0.2087 -0.0772
C18 0.1682 -0.0821 0.0607
C19 -0.0448 0.0336 0.1320
H20 -0.2833 0.3543 0.2249
H21 0.0548 -0.2218 -0.2386
C22 0.0189 0.2588 -0.0160
C23 0.3778 -0.2525 -0.0241
C24 -0.1013 0.2547 0.0552
H25 -0.3661 0.2833 0.0844
O26 -0.0739 -0.2730 0.0251
N27 0.2580 -0.2416 -0.1062
C28 -0.1332 0.1418 0.1298
H29 -0.0710 -0.0543 0.1893
H30 -0.2248 0.1362 0.1864
H31 -0.2318 -0.0665 -0.1259
C32 -0.3011 0.3643 0.1177
C33 -0.2152 -0.1736 -0.1389

Bonds of each atom but hydrogen, with their lengths:
C1: C3 0.1400, H13 0.1084, C22 0.1383
C3: C1 0.1400, C18 0.1504, C19 0.1388
O5: C24 0.1359, C32 0.1415
C11: H14 0.1092, C16 0.1501, C17 0.1517, H21 0.1092
C16: C11 0.1501, C18 0.1520, N27 0.1273
C17: C11 0.1517, O26 0.1211, C33 0.1504
C18: C3 0.1504, H4 0.1090, H7 0.1094, C16 0.1520
C19: C3 0.1388, C28 0.1397, H29 0.1081
C22: C1 0.1383, H2 0.1081, C24 0.1398
C23: H8 0.1085, H9 0.1094, H10 0.1091, N27 0.1456
C24: O5 0.1359, C22 0.1398, C28 0.1390
O26: C17 0.1211
N27: C16 0.1273, C23 0.1456
C28: C19 0.1397, C24 0.1390, H30 0.1078
C32: O5 0.1415, H12 0.1084, H20 0.1091, H25 0.1091
C33: H6 0.1090, H15 0.1086, C17 0.1504, H31 0.1092

Double bonds: C16=N27, C17=O26
Aromatic bonds: C1:C3, C1:C22, C3:C19, C19:C28, C22:C24, C24:C28

SMILES: C/N=C(/CC(C)=O)Cc1ccc(OC)cc1

Atoms in the order of the SMILES: C23, N27, C16, C11, C17, C33, O26, C18, C3, C19, C28, C24, O5, C32, C22, C1


atom x y z
H1 0.0120 -0.1808 -0.0039
H2 -0.3335 0.0684 0.1670
H3 0.0974 0.1116 -0.0086
C4 0.1689 -0.0142 -0.1680
C5 0.3065 -0.0187 -0.1085
H6 0.1691 0.0629 -0.2457
C7 -0.0304 -0.0521 0.1614
H8 0.1539 -0.1203 0.0801
O9 -0.1319 -0.0575 -0.1976
B10 -0.0751 0.0467 -0.1309
H11 -0.0904 0.2370 -0.0904
H12 0.3409 0.0765 -0.0634
C13 0.0549 -0.0923 0.0433
C14 -0.2408 0.0367 0.2138
H15 -0.2623 -0.0420 0.2868
H16 -0.1959 0.1216 0.2662
H17 -0.0432 -0.1353 0.2315
H18 0.1462 -0.1100 -0.2144
C19 0.0642 0.0204 -0.0601
H20 0.0166 0.0308 0.2161
O21 -0.1560 -0.0105 0.1118
O22 0.3775 -0.1163 -0.1048
H23 -0.2146 -0.0325 -0.2394
O24 -0.1343 0.1697 -0.1422

Bonds of each atom but hydrogen, with their lengths:
C4: C5 0.1500, H6 0.1095, H18 0.1088, C19 0.1543
C5: C4 0.1500, H12 0.1108, O22 0.1207
C7: C13 0.1511, H17 0.1095, H20 0.1099, O21 0.1413
O9: B10 0.1361, H23 0.0960
B10: O9 0.1361, C19 0.1585, O24 0.1370
C13: H1 0.1091, C7 0.1511, H8 0.1093, C19 0.1532
C14: H2 0.1086, H15 0.1095, H16 0.1094, O21 0.1408
C19: H3 0.1099, C4 0.1543, B10 0.1585, C13 0.1532
O21: C7 0.1413, C14 0.1408
O22: C5 0.1207
O24: B10 0.1370, H11 0.0956

Double bond: C5=O22

SMILES: COCC[C@@H](CC=O)B(O)O

Atoms in the order of the SMILES: C14, O21, C7, C13, C19, C4, C5, O22, B10, O24, O9


atom x y z
H1 -0.0298 -0.1357 -0.3347
C2 -0.0275 0.0942 0.2263
O3 -0.0606 0.0303 -0.1410
C4 0.0378 -0.1541 -0.2516
O5 -0.0381 -0.1593 -0.0225
H6 0.1308 -0.1011 -0.2717
H7 0.0569 -0.2602 -0.2403
C8 0.0204 0.0835 0.0846
O9 -0.1768 0.1744 -0.0148
H10 -0.0829 0.1878 0.2370
C11 -0.0212 -0.1011 -0.1257
O12 0.0791 0.0881 0.3164
O13 0.1368 0.0699 0.0556
C14 -0.0855 0.0985 -0.0246
H15 -0.0984 0.0123 0.2426
H16 0.1588 0.0722 0.2645

Bonds of each atom but hydrogen, with their lengths:
C2: C8 0.1500, H10 0.1093, O12 0.1397, H15 0.1095
O3: C11 0.1380, C14 0.1372
C4: H1 0.1087, H6 0.1089, H7 0.1084, C11 0.1488
O5: C11 0.1197
C8: C2 0.1500, O13 0.1207, C14 0.1529
O9: C14 0.1191
C11: O3 0.1380, C4 0.1488, O5 0.1197
O12: C2 0.1397, H16 0.0964
O13: C8 0.1207
C14: O3 0.1372, C8 0.1529, O9 0.1191

Double bonds: O5=C11, C8=O13, O9=C14

SMILES: CC(=O)OC(=O)C(=O)CO

Atoms in the order of the SMILES: C4, C11, O5, O3, C14, O9, C8, O13, C2, O12


atom x y z
H1 -0.2210 -0.1488 0.0546
C2 -0.1636 -0.0225 -0.2354
H3 0.1694 0.1206 0.1950
C4 -0.2072 -0.0395 -0.1243
H5 0.2374 -0.0332 -0.0602
H6 -0.0271 0.0673 -0.3682
H7 -0.1878 0.0395 -0.4353
C8 -0.2595 -0.0564 0.0112
C9 0.0195 0.0081 0.0977
H10 0.1630 -0.1034 0.3032
H11 0.2074 0.1404 -0.0502
C12 0.2182 -0.0879 0.2107
C13 -0.1112 -0.0019 -0.3700
O14 -0.3114 0.1315 0.1478
H15 0.2110 -0.1790 0.1510
C16 -0.2237 0.0606 0.1028
H17 -0.0769 -0.0958 -0.4131
H18 -0.0658 0.1718 0.2001
H19 0.0001 -0.0776 0.0338
C20 -0.0824 0.0851 0.1374
C21 0.2441 0.0540 0.0050
C22 0.1630 0.0313 0.1325
H23 -0.3681 -0.0623 0.0097
H24 0.3233 -0.0722 0.2351
H25 0.3493 0.0701 0.0288

Bonds of each atom but hydrogen, with their lengths:
C2: C4 0.1206, C13 0.1459
C4: C2 0.1206, C8 0.1462
C8: H1 0.1091, C4 0.1462, C16 0.1528, H23 0.1088
C9: H19 0.1086, C20 0.1337, C22 0.1495
C12: H10 0.1088, H15 0.1092, C22 0.1529, H24 0.1090
C13: C2 0.1459, H6 0.1089, H7 0.1088, H17 0.1089
O14: C16 0.1214
C16: C8 0.1528, O14 0.1214, C20 0.1475
C20: C9 0.1337, C16 0.1475, H18 0.1083
C21: H5 0.1091, H11 0.1089, C22 0.1528, H25 0.1091
C22: H3 0.1092, C9 0.1495, C12 0.1529, C21 0.1528

Double bonds: C9=C20, O14=C16
Triple bond: C2#C4

SMILES: CC#CCC(=O)/C=C/C(C)C

Atoms in the order of the SMILES: C13, C2, C4, C8, C16, O14, C20, C9, C22, C21, C12


atom x y z
S1 -0.2070 0.0814 -0.0188
C2 -0.0118 0.0468 -0.2743
C3 -0.1618 -0.1811 0.0597
H4 -0.0589 -0.1498 0.3639
C5 0.1771 0.1072 0.1998
O6 0.0866 0.0261 -0.2086
H7 -0.2243 0.0222 -0.2798
H8 0.0292 0.0384 0.4965
C9 0.0072 -0.0775 0.3175
H10 -0.2209 -0.1505 0.1457
C11 0.0418 -0.0923 0.1832
H12 -0.1315 -0.1048 -0.3638
C13 -0.1703 -0.0748 -0.0453
C14 0.1421 0.1212 0.3336
H15 0.2433 0.1790 0.1534
H16 -0.2028 -0.2733 0.0184
C17 0.0872 0.2346 -0.3697
H18 0.0450 -0.2233 0.0137
C19 -0.0156 -0.2057 0.1026
H20 0.1050 0.2817 -0.2733
C21 0.0568 0.0285 0.3924
O22 -0.1389 -0.1275 -0.1649
H23 0.0612 0.3086 -0.4444
H24 0.1757 0.1789 -0.3994
O25 -0.0261 0.1472 -0.3611
H26 0.1531 -0.0084 0.0203
C27 0.1271 0.0011 0.1249
H28 -0.0140 -0.2971 0.1620
H29 0.1811 0.2036 0.3917
C30 -0.1355 -0.0405 -0.2762

Bonds of each atom but hydrogen, with their lengths:
S1: C13 0.1626
C2: O6 0.1201, O25 0.1335, C30 0.1514
C3: H10 0.1087, C13 0.1497, H16 0.1090, C19 0.1543
C5: C14 0.1390, H15 0.1081, C27 0.1392
O6: C2 0.1201
C9: H4 0.1084, C11 0.1395, C21 0.1389
C11: C9 0.1395, C19 0.1505, C27 0.1393
C13: S1 0.1626, C3 0.1497, O22 0.1344
C14: C5 0.1390, C21 0.1390, H29 0.1081
C17: H20 0.1088, H23 0.1083, H24 0.1087, O25 0.1434
C19: C3 0.1543, C11 0.1505, H18 0.1090, H28 0.1090
C21: H8 0.1082, C9 0.1389, C14 0.1390
O22: C13 0.1344, C30 0.1413
O25: C2 0.1335, C17 0.1434
C27: C5 0.1392, C11 0.1393, H26 0.1082
C30: C2 0.1514, H7 0.1088, H12 0.1087, O22 0.1413

Double bonds: S1=C13, C2=O6
Aromatic bonds: C5:C14, C5:C27, C9:C11, C9:C21, C11:C27, C14:C21

SMILES: COC(=O)COC(=S)CCc1ccccc1

Atoms in the order of the SMILES: C17, O25, C2, O6, C30, O22, C13, S1, C3, C19, C11, C27, C5, C14, C21, C9


atom x y z
O1 -0.2185 0.0536 0.0383
H2 0.1214 0.0528 0.1229
C3 0.0231 0.0989 0.1216
H4 0.0222 0.1911 0.0642
H5 0.1196 -0.1051 -0.2447
O6 -0.0836 -0.1373 0.1227
H7 -0.0120 0.1168 0.2232
H8 -0.1050 -0.0136 -0.1910
S9 -0.0928 -0.0138 0.0514
F10 0.1754 -0.1179 -0.0515
C11 -0.0346 -0.0385 -0.1131
C12 0.0848 -0.0871 -0.1440

Bonds of each atom but hydrogen, with their lengths:
O1: S9 0.1432
C3: H2 0.1086, H4 0.1086, H7 0.1090, S9 0.1762
O6: S9 0.1429
S9: O1 0.1432, C3 0.1762, O6 0.1429, C11 0.1762
F10: C12 0.1331
C11: H8 0.1079, S9 0.1762, C12 0.1326
C12: H5 0.1081, F10 0.1331, C11 0.1326

Double bonds: O1=S9, O6=S9, C11=C12

SMILES: CS(=O)(=O)/C=C\F

Atoms in the order of the SMILES: C3, S9, O1, O6, C11, C12, F10


atom x y z
H1 0.0950 -0.0968 0.3026
C2 -0.1067 -0.0822 -0.3123
H3 0.2880 -0.0182 0.0032
O4 -0.0067 -0.0074 -0.0534
F5 -0.1843 -0.1170 -0.4160
C6 0.2402 0.0678 0.0502
H7 -0.2940 -0.0897 -0.1974
H8 0.0228 0.2071 0.2599
H9 -0.0177 0.2629 0.0975
F10 -0.0111 -0.1756 -0.3021
F11 -0.0451 0.0319 -0.3462
H12 0.0966 -0.2044 0.1628
C13 0.0485 -0.1166 0.2059
H14 -0.2013 -0.0268 0.0163
H15 0.2455 0.1515 -0.0194
H16 -0.1282 0.1568 0.1851
C17 -0.1367 -0.0345 -0.0707
H18 -0.0561 -0.1415 0.2245
C19 -0.0229 0.1777 0.1653
C20 -0.1885 -0.0694 -0.1886
H21 0.2976 0.0940 0.1392
Si22 0.0645 0.0303 0.0933

Bonds of each atom but hydrogen, with their lengths:
C2: F5 0.1341, F10 0.1340, F11 0.1340, C20 0.1489
O4: C17 0.1339, Si22 0.1674
F5: C2 0.1341
C6: H3 0.1090, H15 0.1090, H21 0.1091, Si22 0.1848
F10: C2 0.1340
F11: C2 0.1340
C13: H1 0.1091, H12 0.1090, H18 0.1091, Si22 0.1858
C17: O4 0.1339, H14 0.1086, C20 0.1334
C19: H8 0.1091, H9 0.1090, H16 0.1092, Si22 0.1859
C20: C2 0.1489, H7 0.1078, C17 0.1334
Si22: O4 0.1674, C6 0.1848, C13 0.1858, C19 0.1859

Double bond: C17=C20

SMILES: C[Si](C)(C)O/C=C\C(F)(F)F

Atoms in the order of the SMILES: C19, Si22, C13, C6, O4, C17, C20, C2, F11, F5, F10